**Tautomeric equilibria (computed, gas phase, 298.15 K, ±0.016 to 0.04 eV)**

| tautomer A | tautomer B | ΔH (A to B) (eV) | ΔG (A to B) (eV) |
| --- | --- | --- | --- |
| OC(O)=C1C=Nc2cc(Cl)ccc21 | O=C(O)c1c[nH]c2cc(Cl)ccc12 | -1.257 | -1.240 |
| O=C(O)C1C=Nc2cc(Cl)ccc21 | O=C(O)c1c[nH]c2cc(Cl)ccc12 | -0.742 | -0.734 |
| OC(=CC(F)(F)F)NCS | O=C(CC(F)(F)F)NCS | -0.889 | -0.899 |
| OC(CC(F)(F)F)=NCS | O=C(CC(F)(F)F)NCS | -0.592 | -0.602 |
| CCC(O)C=[N+]([O-])O | CCC(O)C[N+](=O)[O-] | -0.542 | -0.543 |
| C=CC(N=CC=CO)Oc1ccccc1 | C=CC(NC=CC=O)Oc1ccccc1 | -0.224 | -0.219 |
| C=CC(N=CCC=O)Oc1ccccc1 | C=CC(NC=CC=O)Oc1ccccc1 | -0.357 | -0.316 |
| COC(=O)C1=NN=C(S)C1 | COC(=O)c1cc(S)n[nH]1 | -0.908 | -0.912 |
| COC(O)=C1C=C(S)N=N1 | COC(=O)c1cc(S)n[nH]1 | -1.338 | -1.349 |
| COC(=O)c1cc(S)[nH]n1 | COC(=O)c1cc(S)n[nH]1 | -0.127 | -0.130 |
| COC(=O)C1CC(=S)N=N1 | COC(=O)c1cc(S)n[nH]1 | -1.361 | -1.378 |
| C[Si](C)(C)C1CCC(NS(=O)(=O)c2nc3cnccc3[nH]2)C1 | C[Si](C)(C)C1CCC(NS(=O)(=O)c2nc3ccncc3[nH]2)C1 | 0.024 | 0.024 |
| C[Si](C)(C)C1CCC(NS(=O)(=O)c2nc3cc[nH]cc-3n2)C1 | C[Si](C)(C)C1CCC(NS(=O)(=O)c2nc3ccncc3[nH]2)C1 | -0.423 | -0.437 |